## Reaction thermochemistry, computed (gas phase, 298.15 K, ±1.5 to 3 kJ/mol)

reaction: type | reaction enthalpy (kJ/mol) | Gibbs energy of reaction (kJ/mol) | log10 K
- Cc1ccc(C=N)cc1 + O[N+](=O)[O-] = Cc1ccc(C=N)c([N+](=O)[O-])c1 + O: nitration of the aromatic ring with nitric acid | -111 | -105 | 18.3
- N#Cc1ccc(C=N)cc1 + ClCl = N#Cc1ccc(C=N)c(Cl)c1 + Cl: chlorination of the aromatic ring | -123 | -120 | 21.0
- N=CBr + Cl = N=CCl + Br: exchange of bromine for chlorine | 4 | 4 | -0.7
- N=CC1CCC1 + [H][H] = NCC1CCC1: hydrogenation of the C=N bond | -93 | -57 | 10.0